## Calculated bonds broken and formed (gas phase, 298.15 K, bond dissociation enthalpies in kJ/mol, ±2 kJ/mol)

COc1ncc(C(=O)O)cn1 + O → OO + COc1ncc(C=O)cn1: ΔH 367 kJ/mol
  broken: O-C in COc1ncc(C(=O)O)cn1 460, O-H in O 496
  formed: O-O in OO 210, C-H in COc1ncc(C=O)cn1 379

COCc1cccc(C=CNC(C)=O)c1 + CCl → C + COCc1cccc(C=CNC(=O)CCl)c1: ΔH -9 kJ/mol
  broken: H-C in COCc1cccc(C=CNC(C)=O)c1 409, C-Cl in CCl 350
  formed: H-C in C 438, C-Cl in COCc1cccc(C=CNC(=O)CCl)c1 330

CCSCC(C)=O + ClCl → CC(=O)Cl + CCSCCl: ΔH -108 kJ/mol
  broken: C-C in CCSCC(C)=O 320, Cl-Cl in ClCl 242
  formed: C-Cl in CC(=O)Cl 352, C-Cl in CCSCCl 318

COCCN=CC(F)(F)F + Br → COCCN=CBr + FC(F)F: ΔH 12 kJ/mol
  broken: C-C in COCCN=CC(F)(F)F 397, Br-H in Br 365
  formed: C-Br in COCCN=CBr 304, C-H in FC(F)F 446